**Calculated bond lengths and angles (gas phase, atoms numbered as in the SMILES, hydrogens last)**

COC(=O)c1c[nH]c(Br)n1

bond: length (Å)
C1-O2: 1.431
O2-C3: 1.333
C3=O4: 1.209
C3-C5: 1.471
C5:C6: 1.369
C6:N7: 1.368
N7:C8: 1.362
C8-Br9: 1.859
C8:N10: 1.298
N10:C5: 1.382

angle: value (degrees)
C1-O2-C3: 114.1
O2-C3-O4: 124.4
O2-C3-C5: 112.7
O4-C3-C5: 122.9
C3-C5-C6: 124.3
C3-C5-N10: 124.8
C6-C5-N10: 110.9
C5-C6-N7: 105.1
C6-N7-C8: 106.6
N7-C8-Br9: 120.7
N7-C8-N10: 113.1
Br9-C8-N10: 126.2
C8-N10-C5: 104.2

COC(=O)c1c[nH]c(C(C)(C)C)n1

bond: length (Å)
C1-O2: 1.429
O2-C3: 1.336
C3=O4: 1.210
C3-C5: 1.469
C5:C6: 1.369
C6:N7: 1.367
N7:C8: 1.369
C8-C9: 1.504
C9-C10: 1.527
C9-C11: 1.531
C9-C12: 1.530
C8:N13: 1.311
N13:C5: 1.377

angle: value (degrees)
C1-O2-C3: 114.1
O2-C3-O4: 123.9
O2-C3-C5: 112.7
O4-C3-C5: 123.4
C3-C5-C6: 124.3
C3-C5-N13: 125.0
C6-C5-N13: 110.7
C5-C6-N7: 104.9
C6-N7-C8: 108.0
N7-C8-C9: 124.1
N7-C8-N13: 110.9
C9-C8-N13: 125.0
C8-C9-C10: 110.9
C8-C9-C11: 108.5

COC(=O)c1c[nH]c(C(F)(F)F)n1

bond: length (Å)
C1-O2: 1.432
O2-C3: 1.331
C3=O4: 1.209
C3-C5: 1.473
C5:C6: 1.373
C6:N7: 1.363
N7:C8: 1.362
C8-C9: 1.495
C9-F10: 1.328
C9-F11: 1.328
C9-F12: 1.345
C8:N13: 1.304
N13:C5: 1.374

angle: value (degrees)
C1-O2-C3: 114.2
O2-C3-O4: 124.6
O2-C3-C5: 112.7
O4-C3-C5: 122.7
C3-C5-C6: 124.2
C3-C5-N13: 125.0
C6-C5-N13: 110.8
C5-C6-N7: 105.3
C6-N7-C8: 106.8
N7-C8-C9: 122.0
N7-C8-N13: 112.7
C9-C8-N13: 125.3
C8-C9-F10: 112.1
C8-C9-F11: 112.1

COC(=O)c1c[nH]c(C2CC2)n1

bond: length (Å)
C1-O2: 1.430
O2-C3: 1.337
C3=O4: 1.210
C3-C5: 1.469
C5:C6: 1.368
C6:N7: 1.369
N7:C8: 1.367
C8-C9: 1.468
C9-C10: 1.508
C10-C11: 1.494
C8:N12: 1.310
N12:C5: 1.378
C11-C9: 1.509

angle: value (degrees)
C1-O2-C3: 114.0
O2-C3-O4: 123.8
O2-C3-C5: 112.8
O4-C3-C5: 123.4
C3-C5-C6: 124.2
C3-C5-N12: 125.0
C6-C5-N12: 110.8
C5-C6-N7: 104.9
C6-N7-C8: 107.8
N7-C8-C9: 122.9
N7-C8-N12: 111.2
C9-C8-N12: 125.9
C8-C9-C10: 118.1
C8-C9-C11: 118.0

COC(=O)c1c[nH]c(CN)n1

bond: length (Å)
C1-O2: 1.429
O2-C3: 1.337
C3=O4: 1.210
C3-C5: 1.468
C5:C6: 1.371
C6:N7: 1.365
N7:C8: 1.363
C8-C9: 1.492
C9-N10: 1.464
C8:N11: 1.309
N11:C5: 1.379

angle: value (degrees)
C1-O2-C3: 114.0
O2-C3-O4: 123.8
O2-C3-C5: 112.9
O4-C3-C5: 123.3
C3-C5-C6: 124.2
C3-C5-N11: 125.1
C6-C5-N11: 110.7
C5-C6-N7: 105.0
C6-N7-C8: 107.6
N7-C8-C9: 121.2
N7-C8-N11: 111.8
C9-C8-N11: 126.9
C8-C9-N10: 109.5
C8-N11-C5: 104.9

COC(=O)c1c[nH]c(F)n1

bond: length (Å)
C1-O2: 1.431
O2-C3: 1.333
C3=O4: 1.209
C3-C5: 1.470
C5:C6: 1.366
C6:N7: 1.376
N7:C8: 1.355
C8-F9: 1.314
C8:N10: 1.286
N10:C5: 1.388

angle: value (degrees)
C1-O2-C3: 114.2
O2-C3-O4: 124.4
O2-C3-C5: 112.7
O4-C3-C5: 123.0
C3-C5-C6: 124.2
C3-C5-N10: 124.7
C6-C5-N10: 111.1
C5-C6-N7: 105.1
C6-N7-C8: 105.7
N7-C8-F9: 119.3
N7-C8-N10: 114.7
F9-C8-N10: 126.0
C8-N10-C5: 103.3